# Computed conformers of COC[C@H](O)S (isolated molecules, atoms numbered as in the SMILES, hydrogens last, machine-learned potential, ±0.1 kcal/mol)

conformer: shape | energy above the lowest (kcal/mol)
1: C1-O2-C3-C4 -178°; O2-C3-C4-O5 60°; C3-C4-O5-H13 -52°; C3-C4-S6-H14 44° | 0.00
2: C1-O2-C3-C4 -177°; O2-C3-C4-O5 61°; C3-C4-O5-H13 -56°; C3-C4-S6-H14 -168° | 0.25
3: C1-O2-C3-C4 -91°; O2-C3-C4-O5 70°; C3-C4-O5-H13 -163°; C3-C4-S6-H14 47° | 1.08
4: C1-O2-C3-C4 -178°; O2-C3-C4-O5 -170°; C3-C4-O5-H13 -165°; C3-C4-S6-H14 58° | 1.73
5: C1-O2-C3-C4 177°; O2-C3-C4-O5 -67°; C3-C4-O5-H13 -177°; C3-C4-S6-H14 60° | 1.79